Calculated conformers (isolated molecules, atoms numbered as in the SMILES, hydrogens last, ±0.004 eV):

**C=C/C=C(/C(=O)O)C(F)F**

conformer: shape | relative energy (eV)
1: C1-C2-C3-C4 -180°; C3-C4-C5-O6 -180°; C4-C5-O7-H15 -180°; C3-C4-C8-F9 -58° | 0.000
2: C1-C2-C3-C4 -179°; C3-C4-C5-O6 0°; C4-C5-O7-H15 -180°; C3-C4-C8-F9 -60° | 0.037
3: C1-C2-C3-C4 -179°; C3-C4-C5-O6 1°; C4-C5-O7-H15 -180°; C3-C4-C8-F9 120° | 0.106
4: C1-C2-C3-C4 -179°; C3-C4-C5-O6 179°; C4-C5-O7-H15 180°; C3-C4-C8-F9 120° | 0.141
5: C1-C2-C3-C4 43°; C3-C4-C5-O6 -15°; C4-C5-O7-H15 -179°; C3-C4-C8-F9 135° | 0.211

**C=C/C=C(\C(=O)O)C(F)F**

1: C1-C2-C3-C4 -179°; C3-C4-C5-O6 -12°; C4-C5-O7-H15 179°; C3-C4-C8-F9 -7° | 0.000
2: C1-C2-C3-C4 -180°; C3-C4-C5-O6 169°; C4-C5-O7-H15 -180°; C3-C4-C8-F9 106° | 0.023
3: C1-C2-C3-C4 -179°; C3-C4-C5-O6 0°; C4-C5-O7-H15 180°; C3-C4-C8-F9 120° | 0.066
4: C1-C2-C3-C4 180°; C3-C4-C5-O6 172°; C4-C5-O7-H15 -180°; C3-C4-C8-F9 -117° | 0.136
5: C1-C2-C3-C4 177°; C3-C4-C5-O6 133°; C4-C5-O7-H15 -7°; C3-C4-C8-F9 116° | 0.232